# Effects of one substituent, calculated (isolated molecules, 298.15 K, ±2 kJ/mol)

## Bond dissociation enthalpy

| substituent | molecule | product | bond dissociation enthalpy (kJ/mol) |
| --- | --- | --- | --- |
| chloro | CS(=O)(=O)c1cccc(C(=O)NCCl)c1 | CS(=O)(=O)c1cccc([C]=O)c1 + [NH]CCl | 405 |
| acetoxy | CC(=O)OCNC(=O)c1cccc(S(C)(=O)=O)c1 | CC(=O)OC[NH] + CS(=O)(=O)c1cccc([C]=O)c1 | 416 |
| formyl | CS(=O)(=O)c1cccc(C(=O)NCC=O)c1 | CS(=O)(=O)c1cccc([C]=O)c1 + [NH]CC=O | 412 |
| methylthio | CSCNC(=O)c1cccc(S(C)(=O)=O)c1 | CSC[NH] + CS(=O)(=O)c1cccc([C]=O)c1 | 410 |
| amino | CS(=O)(=O)c1cccc(C(=O)NCN)c1 | CS(=O)(=O)c1cccc([C]=O)c1 + [NH]CN | 410 |
| mercapto | CS(=O)(=O)c1cccc(C(=O)NCS)c1 | CS(=O)(=O)c1cccc([C]=O)c1 + [NH]CS | 409 |
| aminomethyl | CS(=O)(=O)c1cccc(C(=O)NCCN)c1 | CS(=O)(=O)c1cccc([C]=O)c1 + [NH]CCN | 414 |
| ethynyl | C#CCNC(=O)c1cccc(S(C)(=O)=O)c1 | C#CC[NH] + CS(=O)(=O)c1cccc([C]=O)c1 | 409 |

## Deprotonation enthalpy

| substituent | molecule | product | deprotonation enthalpy (kJ/mol) |
| --- | --- | --- | --- |
| acetyl | CC(=O)C(O)(C#N)C[N+](=O)[O-] | CC(=O)C([O-])(C#N)C[N+](=O)[O-] | 1401 |
| 4-methylphenyl | Cc1ccc(C(O)(C#N)C[N+](=O)[O-])cc1 | Cc1ccc(C([O-])(C#N)C[N+](=O)[O-])cc1 | 1418 |
| methylsulfonyl | CS(=O)(=O)C(O)(C#N)C[N+](=O)[O-] | CS(=O)(=O)C([O-])(C#N)C[N+](=O)[O-] | 1341 |
| vinyl | C=CC(O)(C#N)C[N+](=O)[O-] | C=CC([O-])(C#N)C[N+](=O)[O-] | 1420 |
| methyl | CC(O)(C#N)C[N+](=O)[O-] | CC([O-])(C#N)C[N+](=O)[O-] | 1431 |
| amino | N#CC(N)(O)C[N+](=O)[O-] | N#CC(N)([O-])C[N+](=O)[O-] | 1412 |
| H | N#CC(O)C[N+](=O)[O-] | N#CC([O-])C[N+](=O)[O-] | 1427 |
| methylthio | CSC(O)(C#N)C[N+](=O)[O-] | CSC([O-])(C#N)C[N+](=O)[O-] | 1379 |

| substituent | molecule | product | deprotonation enthalpy (kJ/mol) |
| --- | --- | --- | --- |
| hydroxy | C=CN(O)C(=O)O | C=CN(O)C(=O)[O-] | 1365 |
| chloro | C=CN(Cl)C(=O)O | C=CN(Cl)C(=O)[O-] | 1372 |
| acetamido | C=CN(NC(C)=O)C(=O)O | C=CN(NC(C)=O)C(=O)[O-] | 1360 |
| H | C=CNC(=O)O | C=CNC(=O)[O-] | 1417 |
| carbamoyl | C=CN(C(N)=O)C(=O)O | C=CN(C(N)=O)C(=O)[O-] | 1359 |
| amino | C=CN(N)C(=O)O | C=CN(N)C(=O)[O-] | 1398 |
| dihydroxyboryl | C=CN(B(O)O)C(=O)O | C=CN(B(O)O)C(=O)[O-] | 1363 |